# Computed geometry (gas phase, Å, at the energy minimum)

33
C14H15NO3
C -3.4689 -0.0141 2.4940
C -3.4178 -1.9970 3.8107
H 2.7542 2.4636 -4.1733
C -4.0272 -0.7939 3.4957
H -1.8345 -3.3813 3.4308
H -3.9311 0.9291 2.2361
C 3.4858 0.5454 -3.4154
H 1.4966 0.0089 -1.5047
C 2.5174 1.6844 -3.4604
H 3.1911 -0.2054 -2.6835
C -1.7331 -1.6464 2.1575
H 0.8189 2.7280 -2.8473
H 5.5582 0.1445 -3.0129
H 4.8995 1.5394 -2.1351
H -2.3369 1.3611 0.5814
C 4.8949 1.0098 -3.0918
C 0.9366 0.9178 -1.6919
C -2.2756 -2.4370 3.1544
C -1.7760 0.4515 0.7691
H -4.9132 -0.4874 4.0284
O -5.0058 -2.4277 5.4223
N -3.9947 -2.8325 4.8662
O -3.4303 -3.8854 5.1281
O 5.3171 1.8680 -4.1432
H -0.7552 2.0433 -1.1407
C -0.1806 1.1393 -0.9664
H 3.5151 0.0553 -4.3917
H -0.0728 -0.6646 0.2058
C -0.6617 0.2314 0.0434
H 6.1760 2.2270 -3.9183
C 1.4173 1.8354 -2.7014
H -0.8469 -1.9912 1.6455
C -2.3165 -0.4190 1.8087

Structure: O=[N+]([O-])c1ccc(/C=C/C=C/C=C\CCO)cc1

33
C14H15NO3
H 0.6511 2.2091 -1.3037
C -0.4417 1.0882 2.4821
C -0.5433 -0.2473 2.8987
O -1.6806 -1.0488 6.7447
H -0.3247 -1.0497 2.2096
H 1.1734 0.9026 -3.1904
H 0.6680 -1.6002 -1.4168
H -1.3434 2.5701 5.4251
H 0.2007 -0.4283 0.2630
C -0.7318 2.0974 3.4087
C -1.2054 0.4668 5.0771
N -1.6132 0.1349 6.4447
H 1.9972 -0.2899 -4.7203
O -1.8621 1.0610 7.2030
H -0.8542 -0.6704 -4.3713
O -0.6110 -0.4344 -5.2708
C 1.6101 -1.3067 -4.7611
H -0.6554 3.1317 3.1024
H 0.6905 -1.0051 -6.6891
C -0.9228 -0.5644 4.1909
C -1.1160 1.7983 4.7072
C 0.6203 1.1312 -1.1946
H 2.3895 -1.9397 -5.1895
H -1.0038 -1.5875 4.5223
C 1.2480 -1.8141 -3.4005
C 0.9270 0.3788 -2.2769
H 1.1931 -2.8920 -3.2957
H 0.0094 -2.3497 -5.7698
C 0.9326 -1.0700 -2.3229
C 0.4000 -1.3300 -5.6924
H 0.0026 2.5422 0.9459
C -0.0491 1.4739 1.1298
C 0.2453 0.6421 0.1108

Structure: O=[N+]([O-])c1ccc(/C=C/C=C\C=C/CCO)cc1